**Conformers (calculated, isolated molecules, atoms numbered as in the SMILES, hydrogens last, machine-learned potential, ±0.1 kcal/mol)**

CN(C)[C@H]1C[C@]2(Cc3nnon3)N[C@]2(NN)[C@](C)(O)O1

| conformer | shape | relative energy (kcal/mol) |
| --- | --- | --- |
| 1 | C1-N2-C4-C5 -65°; C5-C6-C7-C8 -172°; C6-C7-C8-N9 -118°; N13-C14-N15-N16 -72°; C14-N15-N16-H34 93°; hydrogen bond N13-H···N12 2.23 Å; hydrogen bond O19-H···N13 2.12 Å | 0.00 |
| 2 | C1-N2-C4-C5 55°; C5-C6-C7-C8 -73°; C6-C7-C8-N9 -74°; N13-C14-N15-N16 -73°; C14-N15-N16-H34 93°; hydrogen bond O19-H···N13 2.14 Å | 1.44 |
| 3 | C1-N2-C4-C5 72°; C5-C6-C7-C8 70°; C6-C7-C8-N9 -141°; N13-C14-N15-N16 -77°; C14-N15-N16-H34 -24°; hydrogen bond O19-H···N13 2.20 Å | 2.38 |
| 4 | C1-N2-C4-C5 55°; C5-C6-C7-C8 -72°; C6-C7-C8-N9 83°; N13-C14-N15-N16 -60°; C14-N15-N16-H34 -78°; hydrogen bond O19-H···N13 2.13 Å | 2.77 |
| 5 | C1-N2-C4-C5 169°; C5-C6-C7-C8 -168°; C6-C7-C8-N9 59°; N13-C14-N15-N16 143°; C14-N15-N16-H34 -141°; hydrogen bond N13-H···N9 2.26 Å | 3.96 |

CN(C)[C@H]1C[C@]2(Cc3nnon3)N[C@@]2(NN)[C@](C)(O)O1

| conformer | shape | relative energy (kcal/mol) |
| --- | --- | --- |
| 1 | C1-N2-C4-C5 164°; C5-C6-C7-C8 -78°; C6-C7-C8-N9 -75°; N13-C14-N15-N16 66°; C14-N15-N16-H34 -41° | 0.00 |
| 2 | C1-N2-C4-C5 -67°; C5-C6-C7-C8 -75°; C6-C7-C8-N9 -73°; N13-C14-N15-N16 -12°; C14-N15-N16-H34 16°; hydrogen bond N16-H···N13 2.08 Å | 2.87 |
| 3 | C1-N2-C4-C5 -65°; C5-C6-C7-C8 -80°; C6-C7-C8-N9 -79°; N13-C14-N15-N16 66°; C14-N15-N16-H34 -41° | 4.36 |
| 4 | C1-N2-C4-C5 -179°; C5-C6-C7-C8 29°; C6-C7-C8-N9 -78°; N13-C14-N15-N16 48°; C14-N15-N16-H34 83°; hydrogen bond N15-H···O19 1.99 Å | 4.99 |
| 5 | C1-N2-C4-C5 -178°; C5-C6-C7-C8 -82°; C6-C7-C8-N9 -77°; N13-C14-N15-N16 91°; C14-N15-N16-H34 -68° | 5.14 |

CN(C)[C@H]1C[C@]2(Cc3nnon3)N[C@@]2(NN)[C@@](C)(O)O1

| conformer | shape | relative energy (kcal/mol) |
| --- | --- | --- |
| 1 | C1-N2-C4-C5 -65°; C5-C6-C7-C8 -78°; C6-C7-C8-N9 -79°; N13-C14-N15-N16 -8°; C14-N15-N16-H34 15°; hydrogen bond N16-H···N13 2.08 Å | 0.00 |
| 2 | C1-N2-C4-C5 165°; C5-C6-C7-C8 -78°; C6-C7-C8-N9 -74°; N13-C14-N15-N16 -23°; C14-N15-N16-H34 63° | 1.84 |
| 3 | C1-N2-C4-C5 -65°; C5-C6-C7-C8 -79°; C6-C7-C8-N9 85°; N13-C14-N15-N16 -22°; C14-N15-N16-H34 -178° | 2.26 |
| 4 | C1-N2-C4-C5 -178°; C5-C6-C7-C8 34°; C6-C7-C8-N9 95°; N13-C14-N15-N16 -6°; C14-N15-N16-H34 15°; hydrogen bond N16-H···N13 2.08 Å; hydrogen bond O19-H···N9 2.15 Å | 3.23 |
| 5 | C1-N2-C4-C5 -65°; C5-C6-C7-C8 32°; C6-C7-C8-N9 -91°; N13-C14-N15-N16 77°; C14-N15-N16-H34 -75°; hydrogen bond O19-H···N12 2.28 Å | 5.09 |

CN(C)[C@H]1C[C@@]2(Cc3nnon3)N[C@]2(NN)[C@](C)(O)O1

| conformer | shape | relative energy (kcal/mol) |
| --- | --- | --- |
| 1 | C1-N2-C4-C5 164°; C5-C6-C7-C8 172°; C6-C7-C8-N9 -91°; N13-C14-N15-N16 -63°; C14-N15-N16-H34 159°; N2 on C4 equatorial; C7 on C6 axial; N13 on C6 equatorial; N13 on C14 equatorial; N15 on C14 axial; C18 on C17 equatorial; O19 on C17 axial; hydrogen bond O19-H···N12 2.02 Å | 0.00 |
| 2 | C1-N2-C4-C5 -69°; C5-C6-C7-C8 83°; C6-C7-C8-N9 -81°; N13-C14-N15-N16 17°; C14-N15-N16-H34 -98° | 0.39 |
| 3 | C1-N2-C4-C5 163°; C5-C6-C7-C8 -27°; C6-C7-C8-N9 -100°; N13-C14-N15-N16 -75°; C14-N15-N16-H34 -28° | 1.73 |
| 4 | C1-N2-C4-C5 177°; C5-C6-C7-C8 -39°; C6-C7-C8-N9 74°; N13-C14-N15-N16 20°; C14-N15-N16-H34 -126°; hydrogen bond N15-H···N2 2.05 Å; hydrogen bond N16-H···N13 2.02 Å | 2.56 |